# Calculated conformers (isolated molecules, atoms numbered as in the SMILES, hydrogens last, ±0.004 eV)

## O=C(O)[C@H]1CCN(Br)C1

conformer,shape,relative energy (eV)
1,O1-C2-O3-H10 0°; O1-C2-C4-C5 -8°,0.000
2,O1-C2-O3-H10 1°; O1-C2-C4-C5 -80°,0.008
3,O1-C2-O3-H10 1°; O1-C2-C4-C5 -92°,0.024
4,O1-C2-O3-H10 0°; O1-C2-C4-C5 -123°,0.035
5,O1-C2-O3-H10 0°; O1-C2-C4-C5 130°,0.048

## NC[C@H](N)C(=O)NCF

conformer,shape,relative energy (eV)
1,H10-N1-C2-C3 -77°; N1-C2-C3-N4 -59°; C2-C3-N4-H15 157°; C2-C3-C5-O6 -74°; C3-C5-N7-C8 -170°,0.000
2,H10-N1-C2-C3 -168°; N1-C2-C3-N4 -162°; C2-C3-N4-H15 -172°; C2-C3-C5-O6 132°; C3-C5-N7-C8 173°; hydrogen bond N7-H···N1 2.01 Å,0.048
3,H10-N1-C2-C3 61°; N1-C2-C3-N4 64°; C2-C3-N4-H15 70°; C2-C3-C5-O6 -29°; C3-C5-N7-C8 -175°,0.073
4,H10-N1-C2-C3 64°; N1-C2-C3-N4 -176°; C2-C3-N4-H15 43°; C2-C3-C5-O6 -80°; C3-C5-N7-C8 177°,0.081
5,H10-N1-C2-C3 -161°; N1-C2-C3-N4 -60°; C2-C3-N4-H15 -46°; C2-C3-C5-O6 -33°; C3-C5-N7-C8 -177°,0.083

## CC(C)C/C=C/C(=O)CC(F)(F)F

conformer,shape,relative energy (eV)
1,C1-C2-C4-C5 -175°; C2-C4-C5-C6 -119°; C5-C6-C7-O8 179°; C6-C7-C9-C10 -88°; C7-C9-C10-F11 -56°,0.000
2,C1-C2-C4-C5 170°; C2-C4-C5-C6 117°; C5-C6-C7-O8 -4°; C6-C7-C9-C10 -74°; C7-C9-C10-F11 -175°,0.012
3,C1-C2-C4-C5 174°; C2-C4-C5-C6 121°; C5-C6-C7-O8 179°; C6-C7-C9-C10 -88°; C7-C9-C10-F11 -176°,0.014
4,C1-C2-C4-C5 63°; C2-C4-C5-C6 -122°; C5-C6-C7-O8 0°; C6-C7-C9-C10 -76°; C7-C9-C10-F11 -177°,0.016
5,C1-C2-C4-C5 63°; C2-C4-C5-C6 -115°; C5-C6-C7-O8 179°; C6-C7-C9-C10 -86°; C7-C9-C10-F11 -176°,0.021